Acidities (computed, gas phase, 298.15 K, machine-learned potential, ±1.8 kJ/mol)

CS(=O)(=O)CBC1CO1

ion formed: atom | deprotonation enthalpy (kJ/mol)
CS(=O)(=O)[CH-]BC1CO1: C | 1381.7

CS(=O)(=O)CBN

CS(=O)(=O)[CH-]BN: C | 1465.5
CS(=O)(=O)CB[NH-]: N | 1512.8
[CH2-]S(=O)(=O)CBN: C | 1539.9

CS(=O)CBS

CS(=O)CB[S-]: S | 1378.9
CS(=O)[CH-]BS: C | 1428.1

N#CCBCCO

N#C[CH-]BCCO: C | 1382.1

N#CCBCN

N#C[CH-]BCN: C | 1400.2

NBCBr

[NH-]BCBr: N | 1549.1